Computed positions (Å), relaxed molecules. Atoms in the order of the SMILES, hydrogens last

# C#C/C=C(\O)C[S@@](C)=O

17
C#C/C=C(\O)C[S@@](C)=O
C 1.686 1.270 2.851
C 0.716 0.993 2.184
C -0.366 0.688 1.316
C -0.216 0.828 -0.014
O 0.938 1.246 -0.592
C -1.256 0.466 -1.006
S -1.425 -1.343 -1.257
C 0.311 -1.718 -1.510
O -1.796 -1.923 0.052
H 2.516 1.504 3.471
H -1.297 0.315 1.711
H 1.576 1.424 0.112
H -2.250 0.757 -0.672
H -1.048 0.913 -1.976
H 0.861 -1.464 -0.606
H 0.687 -1.166 -2.368
H 0.363 -2.788 -1.693

Bonds of each atom but hydrogen, with their lengths:
C1: C2 1.209, H10 1.062
C2: C1 1.209, C3 1.420
C3: C2 1.420, C4 1.346, H11 1.078
C4: C3 1.346, O5 1.357, C6 1.482
O5: C4 1.357, H12 0.967
C6: C4 1.482, S7 1.834, H13 1.088, H14 1.088
S7: C6 1.834, C8 1.794, O9 1.479
C8: S7 1.794, H15 1.088, H16 1.087, H17 1.087
O9: S7 1.479

Double bonds: C3=C4, S7=O9
Triple bond: C1#C2

Angles: C1–C2–C3 176°, C2–C3–C4 120°, C3–C4–O5 123°, C3–C4–C6 124°, O5–C4–C6 113°, C4–C6–S7 113°, C6–S7–C8 98°, C6–S7–O9 107°, C8–S7–O9 107°

# COc1ccc([C@@H]2C(=O)N[C@H]2C(=O)O)cc1

27
COc1ccc([C@@H]2C(=O)N[C@H]2C(=O)O)cc1
C -0.809 4.735 0.182
O -0.394 3.811 -0.805
C -0.374 2.500 -0.448
C 0.017 1.607 -1.449
C 0.064 0.251 -1.186
C -0.268 -0.247 0.079
C -0.232 -1.722 0.343
C 0.068 -2.197 1.779
O -0.474 -2.090 2.845
N 1.223 -2.815 1.377
C 1.076 -2.494 -0.029
C 0.866 -3.684 -0.926
O 0.816 -4.828 -0.568
O 0.729 -3.293 -2.207
C -0.655 0.649 1.067
C -0.711 2.020 0.813
H -0.137 4.725 1.042
H -1.827 4.525 0.515
H -0.777 5.711 -0.291
H 0.276 1.999 -2.422
H 0.362 -0.433 -1.971
H -1.119 -2.224 -0.048
H 1.771 -3.531 1.824
H 1.859 -1.855 -0.436
H 0.582 -4.094 -2.728
H -0.916 0.279 2.049
H -1.013 2.689 1.603

Bonds of each atom but hydrogen, with their lengths:
C1: O2 1.414, H17 1.091, H18 1.091, H19 1.085
O2: C1 1.414, C3 1.359
C3: O2 1.359, C4 1.397, C16 1.391
C4: C3 1.397, C5 1.382, H20 1.080
C5: C4 1.382, C6 1.399, H21 1.083
C6: C5 1.399, C7 1.499, C15 1.389
C7: C6 1.499, C8 1.542, C11 1.564, H22 1.092
C8: C7 1.542, O9 1.201, N10 1.370
O9: C8 1.201
N10: C8 1.370, C11 1.450, H23 1.006
C11: C7 1.564, N10 1.450, C12 1.505, H24 1.090
C12: C11 1.505, O13 1.200, O14 1.346
O13: C12 1.200
O14: C12 1.346, H25 0.967
C15: C6 1.389, C16 1.395, H26 1.081
C16: C3 1.391, C15 1.395, H27 1.078

Double bonds: C8=O9, C12=O13
Aromatic bonds: C3:C4, C3:C16, C4:C5, C5:C6, C6:C15, C15:C16

Angles: C1–O2–C3 117°, O2–C3–C4 116°, O2–C3–C16 125°, C4–C3–C16 120°, C3–C4–C5 120°, C4–C5–C6 121°, C5–C6–C7 120°, C5–C6–C15 119°, C7–C6–C15 121°, C6–C7–C8 118°, C6–C7–C11 118°, C8–C7–C11 85°, C7–C8–O9 135°, C7–C8–N10 92°, O9–C8–N10 133°, C8–N10–C11 96°, C7–C11–N10 88°, C7–C11–C12 115°, N10–C11–C12 115°, C11–C12–O13 126°, C11–C12–O14 111°, O13–C12–O14 124°, C6–C15–C16 121°, C3–C16–C15 120°

# COCC(C=O)C=O

16
COCC(C=O)C=O
C 2.284 0.744 0.192
O 1.084 0.134 -0.235
C -0.033 0.624 0.471
C -1.217 -0.198 0.017
C -1.143 -1.629 0.535
O -0.649 -1.906 1.598
C -1.390 -0.166 -1.486
O -2.074 -0.961 -2.082
H 3.088 0.327 -0.406
H 2.470 0.535 1.249
H 2.247 1.827 0.045
H -0.191 1.686 0.247
H 0.109 0.510 1.549
H -2.139 0.224 0.437
H -1.586 -2.393 -0.119
H -0.862 0.644 -2.016

Bonds of each atom but hydrogen, with their lengths:
C1: O2 1.412, H9 1.085, H10 1.093, H11 1.094
O2: C1 1.412, C3 1.409
C3: O2 1.409, C4 1.511, H12 1.097, H13 1.093
C4: C3 1.511, C5 1.524, C7 1.513, H14 1.098
C5: C4 1.524, O6 1.204, H15 1.099
O6: C5 1.204
C7: C4 1.513, O8 1.206, H16 1.103
O8: C7 1.206

Double bonds: C5=O6, C7=O8

Angles: C1–O2–C3 112°, O2–C3–C4 106°, C3–C4–C5 112°, C3–C4–C7 112°, C5–C4–C7 111°, C4–C5–O6 122°, C4–C7–O8 123°